Calculated conformers of CC(C)(C)[C@@H](C=O)CC(N)=O (gas phase, atoms numbered as in the SMILES, hydrogens last, ±0.4 kJ/mol):

| conformer | shape | relative energy (kJ/mol) |
| --- | --- | --- |
| 1 | C1-C2-C5-C6 168°; C2-C5-C6-O7 112°; C2-C5-C8-C9 162°; C5-C8-C9-N10 106°; C8-C9-N10-H25 -22° | 0.00 |
| 2 | C1-C2-C5-C6 65°; C2-C5-C6-O7 133°; C2-C5-C8-C9 -53°; C5-C8-C9-N10 -79°; C8-C9-N10-H25 9°; hydrogen bond N10-H···O7 2.04 Å | 0.87 |